## Calculated binding of pairs of molecules (isolated molecules, best geometry found, against the relaxed molecules far apart, from a machine-learned potential, ±0.4 kJ/mol)

pair                                     energy gained on contact (kJ/mol)
CCO (ethanol) with COC (dimethyl ether)  25